## Reaction thermochemistry, computed (gas phase, 298.15 K, ±3 kJ/mol)

reaction,heat of reaction (kJ/mol),ΔG (kJ/mol)
NNC1CNCSC1 + ClCl → NNC1(Cl)CNCSC1 + Cl,-133.8,-128.9
NNC1CNCSC1 + OO → NNC1CNCS(=O)C1 + O,-219.5,-213.9
NNC1CNCSC1 + ClCl → NNC1CNC(Cl)SC1 + Cl,-138.2,-135.2
NNC1COC(CO)C1 + C → CC1CC(NN)CO1 + CO,34.4,21.1
NNC1COC(CO)C1 + ClCl → NNC1(Cl)COC(CO)C1 + Cl,-148.3,-145.5
NNC1COC(CO)C1 + ClCl → NNC1COC(Cl)(CO)C1 + Cl,-143.4,-142.9
NNC1COC(CO)C1 → NNC1COC(C=O)C1 + [H][H],83.2,44.0
NNC1COC(CO)C1 → C=C1CC(NN)CO1 + O,24.6,-25.5
NNC1COSC1 + ClCl → NNC1(Cl)COSC1 + Cl,-138.3,-134.2
NNC1COSC1 + ClCl → NNC1CSOC1Cl + Cl,-130.8,-128.2
NNC1CSCCCN1 + ClCl → NNC1CSCC(Cl)CN1 + Cl,-136.0,-133.5
NNC1CSCCCN1 + OO → NNC1CS(=O)CCCN1 + O,-206.7,-203.1
NNC1CSCCCN1 + ClCl → NNC1CSCCC(Cl)N1 + Cl,-143.7,-142.4
NNC1Cc2nonc21 + ClCl → NNC1(Cl)Cc2nonc21 + Cl,-130.6,-128.2
NNC1Cc2nonc21 + ClCl → NNC1c2nonc2C1Cl + Cl,-110.4,-109.0
NNC1NCCN1 + ClCl → NNC1NCC(Cl)N1 + Cl,-152.8,-152.2
NNC1OCSC1NO + ClCl → NNC1(Cl)OCSC1NO + Cl,-147.5,-142.6
NNC1OCSC1NO + OO → NNC1OCS(=O)C1NO + O,-199.9,-196.2
NNC1OCSC1NO + ClCl → NNC1OCSC1(Cl)NO + Cl,-115.6,-112.0
NNC1SCOC1C=O + C#N → N#CC(O)C1OCSC1NN,-66.2,-17.1
NNC1SCOC1C=O + ClCl → NNC1SCOC1(Cl)C=O + Cl,-127.3,-124.7
NNC1SCOC1C=O + NO → NNC1SCOC1C=NO + O,-57.6,-51.7
NNC1SCOC1C=O + [H][H] → NNC1SCOC1CO,-91.2,-53.0
NNC1SCOC1C=O + OO → NNC1SCOC1C(=O)O + O,-367.8,-361.8
NNC1SCOC1C=O + CO → COC(O)C1OCSC1NN,-61.4,-6.4
NNC1SCOC1C=O + OO → NNC1C(C=O)OCS1=O + O,-199.8,-196.8
NNC1SCOC1C=O + C → C=O + CC1OCSC1NN,26.3,21.0